**Proton affinities, computed (gas phase, 298.15 K, ±2 kJ/mol)**

CN(C)c1ccc2cc(F)oc2c1:

ion formed,atom,proton affinity (kJ/mol)
C[NH+](C)c1ccc2cc(F)oc2c1,N,940.8

O=C1OC([N+](=O)[O-])CC1F:

ion formed,atom,proton affinity (kJ/mol)
O=[N+]([O-])C1CC(F)C(=[OH+])O1,O,751.8

CC(=O)OC1CC(O)OC1=O:

ion formed,atom,proton affinity (kJ/mol)
CC(=O)OC1CC(O)OC1=[OH+],O,859.4
CC(=O)OC1CC(O)[OH+]C1=O,O,760.8
CC(=O)[OH+]C1CC(O)OC1=O,O,754.2

C=CCC(=O)N(C)CF:

ion formed,atom,proton affinity (kJ/mol)
C=CCC(=[OH+])N(C)CF,O,892.8